Calculated tautomers (isolated molecules, 298.15 K, from a machine-learned potential, ±0.4 kcal/mol)

tautomer A: tautomer B | ΔH (A to B) (kcal/mol) | ΔG (A to B) (kcal/mol) | B at equilibrium (%)
C=C(O)C1CCC1CF: CC(=O)C1CCC1CF | -11.4 | -12.6 | >99
CC(O)=C1CCC1CF: CC(=O)C1CCC1CF | -10.2 | -10.8 | >99